Heats of reaction, calculated (isolated molecules, 298.15 K, machine-learned potential, ±0.7 kcal/mol):

reaction	type	reaction enthalpy (kcal/mol)
CC(=O)C(C=O)C=CC(C)(C)C + OO (hydrogen peroxide) → CC(=O)C(C=CC(C)(C)C)C(=O)O + O (water)	oxidation of the C(=O)-H group with hydrogen peroxide	-88.3
CC(=O)C(C=O)C=CC(C)(C)C + O (water) → CC(=O)C(C=O)CC(O)C(C)(C)C	addition of water to the C=C bond	-11.1
CC(=O)C(C=O)C=CC(C)(C)C + Br (hydrogen bromide) → CC(=O)C(C=O)CC(Br)C(C)(C)C	addition of hydrogen bromide to the C=C bond	-17.3
CC(=O)C(C=O)C=CC(C)(C)C + C#N (hydrogen cyanide) → CC(C)(C)C=CC(C=O)C(C)(O)C#N	addition of hydrogen cyanide to the carbonyl group	-13.6
CC(=O)C(C=O)C=CC(C)(C)C + C (methane) → CC(=O)CC=CC(C)(C)C + CC=O (acetaldehyde)	exchange of groups with methane	1.9
CC(=O)C(C=O)C=CC(C)(C)C + [H][H] (hydrogen) → CC(=O)C(C=O)CCC(C)(C)C	hydrogenation of the C=C bond	-28.5
CC(=O)C(C=O)C=CC(C)(C)C + [H][H] (hydrogen) → CC(=O)C(C=CC(C)(C)C)CO	hydrogenation of the C=O bond	-20.7
CC(=O)C(C=O)C=CC(C)(C)C + [H][H] (hydrogen) → CC(O)C(C=O)C=CC(C)(C)C	hydrogenation of the C=O bond	-17.4
CC(=O)C=CC(C=O)C(C)(C)C + OO (hydrogen peroxide) → CC(=O)C=CC(C(=O)O)C(C)(C)C + O (water)	oxidation of the C(=O)-H group with hydrogen peroxide	-89.1
CC(=O)C=CC(C=O)C(C)(C)C + NO (hydroxylamine) → CC(=O)C=CC(C=NO)C(C)(C)C + O (water)	oxime formation	-13.2
CC(=O)C=CC(C=O)C(C)(C)C + BrBr (bromine) → CC(=O)C(Br)C(Br)C(C=O)C(C)(C)C	addition of bromine to the C=C bond	-22.1
CC(=O)C=CC(C=O)C(C)(C)C + Br (hydrogen bromide) → CC(=O)C(Br)CC(C=O)C(C)(C)C	addition of hydrogen bromide to the C=C bond	-14.1
CC(=O)C=CC(C=O)C(C)(C)C + C (methane) → CC (ethane) + CC(C)(C)C(C=O)C=CC=O	exchange of groups with methane	8.8
CC(=O)C=CC(C=O)C(C)(C)C + CN (methylamine) → CN=CC(C=CC(C)=O)C(C)(C)C + O (water)	imine formation with methylamine	-5.7
CC(=O)C=CC(C=O)C(C)(C)C + C=CC=C (1,3-butadiene) → CC(=O)C1CC=CCC1C(C=O)C(C)(C)C	Diels-Alder reaction with 1,3-butadiene	-32.0
CC(=O)C=CC(C=O)C(C)(C)C + ClCl (chlorine) → CC(=O)C=CC(Cl)(C=O)C(C)(C)C + Cl (hydrogen chloride)	chlorination of a saturated carbon	-28.3